Relaxed molecules: calculated positions (Å); atoms in the order of the SMILES, hydrogens last

**NCOC(=O)OCF**

Positions:
N1 1.475 -2.152 1.497
C2 0.573 -1.670 0.527
O3 0.551 -0.201 0.532
C4 -0.266 0.322 -0.365
O5 -0.945 -0.275 -1.155
O6 -0.199 1.668 -0.252
C7 -1.078 2.365 -1.087
F8 -2.311 2.416 -0.504
H9 1.219 -1.869 2.430
H10 2.423 -1.858 1.313
H11 -0.439 -2.006 0.736
H12 0.865 -1.987 -0.468
H13 -0.689 3.376 -1.156
H14 -1.175 1.872 -2.047

**O/C(=C/c1ccccc1)COC(F)(F)F**

Positions:
O1 -0.885 -2.981 -1.129
C2 -0.549 -1.708 -0.772
C3 0.501 -1.046 -1.280
C4 0.948 0.300 -0.898
C5 0.949 0.742 0.429
C6 1.374 2.027 0.747
C7 1.824 2.885 -0.249
C8 1.855 2.447 -1.570
C9 1.425 1.166 -1.889
C10 -1.543 -1.151 0.184
O11 -1.243 -1.676 1.497
C12 -2.104 -1.303 2.450
F13 -2.132 0.027 2.621
F14 -3.361 -1.677 2.188
F15 -1.733 -1.858 3.588
H16 -0.191 -3.347 -1.682
H17 1.071 -1.537 -2.062
H18 0.641 0.068 1.216
H19 1.366 2.351 1.778
H20 2.160 3.881 0.001
H21 2.213 3.103 -2.350
H22 1.445 0.832 -2.918
H23 -2.538 -1.481 -0.107
H24 -1.493 -0.066 0.208